# Proton affinities (computed, isolated molecules, 298.15 K, ±0.02 eV)

## C#Cc1cc(-c2ccccc2)nc(C(=O)O)n1

ion formed                          atom  proton affinity (eV)
C#Cc1cc(-c2ccccc2)nc(C(=O)O)[nH+]1  N     9.610
C#Cc1cc(-c2ccccc2)[nH+]c(C(=O)O)n1  N     9.564
C#Cc1cc(-c2ccccc2)nc(C(O)=[OH+])n1  O     9.018

## C#Cc1cc(-c2ccccc2)nc(O)n1

ion formed                      atom  proton affinity (eV)
C#Cc1cc(-c2ccccc2)nc(O)[nH+]1   N     9.700
C#Cc1cc(-c2ccccc2)[nH+]c(O)n1   N     9.650
C#Cc1cc(-c2ccccc2)nc([OH2+])n1  O     7.823

## C#Cc1cc(Br)nc(Br)n1

ion formed               atom  proton affinity (eV)
C#Cc1cc(Br)nc(Br)[nH+]1  N     9.071
C#Cc1cc(Br)[nH+]c(Br)n1  N     8.969

## C#Cc1cc(Br)nc(C(C)C)n1

ion formed                  atom  proton affinity (eV)
C#Cc1cc(Br)nc(C(C)C)[nH+]1  N     9.484
C#Cc1cc(Br)[nH+]c(C(C)C)n1  N     9.367

## C#Cc1cc(C#N)nc(Br)n1

ion formed                atom  proton affinity (eV)
C#Cc1cc(C#N)nc(Br)[nH+]1  N     8.728
C#Cc1cc(C#N)[nH+]c(Br)n1  N     8.653
C#Cc1cc(C#[NH+])nc(Br)n1  N     7.854

## C#Cc1cc(C#N)nc(C#C)n1

ion formed                 atom  proton affinity (eV)
C#Cc1cc(C#N)nc(C#C)[nH+]1  N     8.926
C#Cc1cc(C#N)[nH+]c(C#C)n1  N     8.844
C#Cc1cc(C#[NH+])nc(C#C)n1  N     7.958

## C#Cc1cc(C#N)nc(C(F)(F)F)n1

ion formed                      atom  proton affinity (eV)
C#Cc1cc(C#N)nc(C(F)(F)F)[nH+]1  N     8.512
C#Cc1cc(C#N)[nH+]c(C(F)(F)F)n1  N     8.435
C#Cc1cc(C#[NH+])nc(C(F)(F)F)n1  N     7.729

## C#Cc1cc(C(=O)OC)nc(SC)n1

ion formed                    atom  proton affinity (eV)
C#Cc1cc(C(=O)OC)[nH+]c(SC)n1  N     9.676
C#Cc1cc(C(=O)OC)nc(SC)[nH+]1  N     9.483
C#Cc1cc(C(=[OH+])OC)nc(SC)n1  O     8.985
C#Cc1cc(C(=O)OC)nc([SH+]C)n1  S     8.468